**Proton affinities, calculated (isolated molecules, 298.15 K, ±0.4 kcal/mol)**

C=C(O)CC=O

| ion formed | atom | proton affinity (kcal/mol) |
| --- | --- | --- |
| C=C(O)CC=[OH+] | O | 195.5 |

C=C(O)CCC#N

| ion formed | atom | proton affinity (kcal/mol) |
| --- | --- | --- |
| C=C(O)CCC#[NH+] | N | 194.3 |
| C=C([OH2+])CCC#N | O | 183.0 |

C=C(O)CCCO

| ion formed | atom | proton affinity (kcal/mol) |
| --- | --- | --- |
| C=C(O)CCC[OH2+] | O | 205.5 |

C=C(O)CCCl

| ion formed | atom | proton affinity (kcal/mol) |
| --- | --- | --- |
| C=C([OH2+])CCCl | O | 185.6 |